**Calculated enthalpies of isomers (gas phase, 298.15 K)**

**C6H10N4O3 (±0.2 kcal/mol)**

isomer: relative enthalpy (kcal/mol)
C[C@H](NO)O/C(=N\O)c1ccn[nH]1: 1.7
C[C@H](NO)O/C(=N/O)c1ccn[nH]1: 0.0

**C10H13NO2Si (±0.6 kcal/mol)**

COc1ccc(CC(=O)/N=C\[SiH3])cc1: 33.1
O=C(C[SiH3])O/N=C/Cc1ccccc1: 39.0
C[Si](C)(C)c1cc(-c2ccco2)no1: 22.3
Nc1ccc([C@H]2C(=O)OC[C@@H]2[SiH3])cc1: 0.0

**C7H10NO3P (±0.2 kcal/mol)**

CP(C)[C@H]1C(=O)NC(=O)[C@@H]1C=O: 0.0
CP(C)[C@H]1C(=O)NC(=O)[C@H]1C=O: 4.1

**C14H10N2O (±0.3 kcal/mol)**

C=C/C=C(\C(=O)CC#N)c1ccc(C#N)cc1: 1.3
C=C/C=C(/C(=O)CC#N)c1ccc(C#N)cc1: 0.0

**C9H14N2O2Si (±0.6 kcal/mol)**

CC(=O)c1ccnc(O[Si](C)(C)C)n1: 0.0
C#C[C@H](COc1cnon1)[Si](C)(C)C: 134.3

**C12H21P (±0.2 kcal/mol)**

C=C[C@@H](C[C@@H](C=C)C1CC1)P(C)C: 1.4
C=C[C@H](C[C@@H](C=C)P(C)C)C1CC1: 0.0

**C13H22F2N2O5S2 (±0.3 kcal/mol)**

CS(=O)(=O)[C@H](CO)[C@]1([N+](=O)[O-])CCC[C@@H]2CSC[C@@](N)(C(F)F)[C@H]21: 0.0
CS(=O)(=O)[C@H](CO)[C@@]1([N+](=O)[O-])CCC[C@H]2CSC[C@](N)(C(F)F)[C@H]21: 6.5
CS(=O)(=O)[C@H](CO)[C@]1([N+](=O)[O-])CCC[C@H]2CSC[C@@](N)(C(F)F)[C@@H]21: 5.8
CS(=O)(=O)[C@H](CO)[C@]1([N+](=O)[O-])CCC[C@H]2CSC[C@](N)(C(F)F)[C@@H]21: 9.2

**C14H13N7O2S (±0.3 kcal/mol)**

CCNC(=O)c1c(/C=N\O)nc2snnc2c1/C=N\c1ccc[nH]1: 4.8
CCNC(=O)c1c(/C=N/O)nc2snnc2c1/C=N\c1ccc[nH]1: 2.7
CCNC(=O)c1c(/C=N/O)nc2snnc2c1/C=N/c1ccc[nH]1: 0.0
CCNC(=O)c1c(/C=N\O)nc2snnc2c1/C=N/c1ccc[nH]1: 0.0